**Calculated conformers (isolated molecules, atoms numbered as in the SMILES, hydrogens last, ±0.004 eV)**

C[C@@H]1CC[C@H](C)[C@H]1OC(=O)c1ccccc1

conformer: shape | relative energy (eV)
1: C5-C7-O8-C9 -167°; C7-O8-C9-O10 0°; O8-C9-C11-C12 -1° | 0.000
2: C5-C7-O8-C9 -144°; C7-O8-C9-O10 0°; O8-C9-C11-C12 178° | 0.001
3: C5-C7-O8-C9 61°; C7-O8-C9-O10 0°; O8-C9-C11-C12 -180° | 0.108

CC(=O)[C@@H]1CN[C@@H]2CCC[C@@]2([C@@H](C)c2nnsn2)C1

1: C1-C2-C4-C5 -168°; C10-C11-C12-C13 57°; C11-C12-C14-N15 98°; hydrogen bond N6-H···N15 2.29 Å | 0.000
2: C1-C2-C4-C5 177°; C10-C11-C12-C13 76°; C11-C12-C14-N15 107° | 0.018
3: C1-C2-C4-C5 -59°; C10-C11-C12-C13 60°; C11-C12-C14-N15 93°; hydrogen bond N6-H···N15 2.24 Å | 0.023
4: C1-C2-C4-C5 40°; C10-C11-C12-C13 61°; C11-C12-C14-N15 -85° | 0.028
5: C1-C2-C4-C5 -177°; C10-C11-C12-C13 -68°; C11-C12-C14-N15 -88° | 0.119

CC(=O)[C@@H]1CN[C@@H]2CCC[C@]2([C@H](C)c2nnsn2)C1

1: C1-C2-C4-C5 -145°; C10-C11-C12-C13 47°; C11-C12-C14-N15 -102°; C2 on C4 equatorial; C8 on C7 axial; C10 on C11 equatorial; C12 on C11 axial | 0.000
2: C1-C2-C4-C5 -134°; C10-C11-C12-C13 -50°; C11-C12-C14-N15 95°; C2 on C4 equatorial; C8 on C7 axial; C10 on C11 equatorial; C12 on C11 axial | 0.050
3: C1-C2-C4-C5 -149°; C10-C11-C12-C13 56°; C11-C12-C14-N15 78° | 0.070
4: C1-C2-C4-C5 -148°; C10-C11-C12-C13 -64°; C11-C12-C14-N15 -80°; C2 on C4 equatorial; C8 on C7 axial; C10 on C11 equatorial; C12 on C11 axial | 0.091
5: C1-C2-C4-C5 39°; C10-C11-C12-C13 41°; C11-C12-C14-N15 65°; C2 on C4 equatorial; C8 on C7 axial; C10 on C11 equatorial; C12 on C11 axial | 0.096

CCC[C@@H](C)C1CC1

1: C1-C2-C3-C4 -178°; C2-C3-C4-C5 174°; C3-C4-C6-C7 90° | 0.000
2: C1-C2-C3-C4 176°; C2-C3-C4-C5 63°; C3-C4-C6-C7 82° | 0.000
3: C1-C2-C3-C4 59°; C2-C3-C4-C5 58°; C3-C4-C6-C7 82° | 0.012
4: C1-C2-C3-C4 -66°; C2-C3-C4-C5 175°; C3-C4-C6-C7 92° | 0.018
5: C1-C2-C3-C4 -178°; C2-C3-C4-C5 175°; C3-C4-C6-C7 -144° | 0.067